Geometry, calculated (gas phase, Å, at the energy minimum)

19
C8H8O2S
S 0.47 -3.63 1.96
H -0.26 0.38 -3.86
C -0.04 0.62 -2.84
H -2.04 0.82 -1.82
C -0.56 1.45 0.74
H 2.19 0.72 -2.70
O 0.38 0.81 2.83
C -0.02 0.44 1.74
H 0.77 -1.60 3.17
H -0.05 -3.64 0.73
C 1.19 0.79 -2.30
O 1.10 1.10 -0.98
C -0.05 -0.99 1.35
C -0.97 0.86 -1.77
C 0.40 -1.92 2.20
C -0.23 1.14 -0.67
H -0.19 2.43 1.04
H -0.43 -1.24 0.37
H -1.65 1.46 0.84
SMILES: O=C(/C=C/S)Cc1ccco1